**Bond dissociation enthalpies (calculated, gas phase, 298.15 K, some bonds left out, ±1.8 kJ/mol)**

**Cn1cnc(CO)c1**

bond: radicals formed, bond dissociation enthalpy (kJ/mol)
C-H: Cn1[c]c(CO)nc1 + [H], 503.9
C-H: Cn1[c]nc(CO)c1 + [H], 489.6
C-C: Cn1c[c]nc1 + [CH2]O, 443.2
O-H: Cn1cnc(C[O])c1 + [H], 441.8
C-H: [CH2]n1cnc(CO)c1 + [H], 396.4
C-O: [CH2]c1cn(C)cn1 + [OH], 349.4
C-H: Cn1cnc([CH]O)c1 + [H], 347.7
C-N: [CH3] + OCC1=C[N]C=N1, 328.1

**Cn1cnnc1O**

C-O: Cn1[c]nnc1 + [OH], 504.1
C-H: Cn1[c]nnc1O + [H], 494.1
C-H: [CH2]n1cnnc1O + [H], 400.8
O-H: Cn1cnnc1[O] + [H], 344.7
C-N: [CH3] + OC1=NN=C[N]1, 328.8

**Cn1cnnn1**

C-H: Cn1[c]nnn1 + [H], 505.6
C-N: [CH3] + C1=NN=N[N]1, 410.8
C-H: [CH2]n1cnnn1 + [H], 403.8

**Cn1ncc(Cl)n1**

C-H: Cn1n[c]c(Cl)n1 + [H], 507.2
C-Cl: Cn1n[c]cn1 + [Cl], 420.8
C-N: [CH3] + ClC1=N[N]N=C1, 398.2
C-H: [CH2]n1ncc(Cl)n1 + [H], 395.9

**Cn1nccn1**

C-H: Cn1n[c]cn1 + [H], 500.9
C-H: [CH2]n1nccn1 + [H], 395.8

**Cn1ncnc1C=O**

C-H: Cn1n[c]nc1C=O + [H], 498.3
C-C: Cn1[c]ncn1 + [CH]=O, 434.7
C-N: [CH3] + O=CC1=NC=N[N]1, 417.0
C-H: [CH2]n1ncnc1C=O + [H], 396.2
C-H: Cn1ncnc1[C]=O + [H], 392.0

**Cn1ncnc1[N+](=O)[O-]**

C-H: Cn1n[c]nc1[N+](=O)[O-] + [H], 500.9
C-N: [CH3] + O=[N+]([O-])C1=NC=N[N]1, 416.4
C-H: [CH2]n1ncnc1[N+](=O)[O-] + [H], 402.5
C-N: Cn1[c]ncn1 + O=[N+][O-], 292.8

**Cn1ncnn1**

C-H: Cn1n[c]nn1 + [H], 507.4
C-N: [CH3] + C1=N[N]N=N1, 425.7
C-H: [CH2]n1ncnn1 + [H], 402.4